Reaction thermochemistry, calculated (isolated molecules, 298.15 K, ±3 kJ/mol)

reaction: type | reaction enthalpy (kJ/mol) | Gibbs energy of reaction (kJ/mol) | log10 K
COC(=O)C1CC(C2CC2)OC1=O + [H][H] (hydrogen) = CCCC1CC(C(=O)OC)C(=O)O1: opening of the three-membered ring with hydrogen | -152 | -120 | 21.0
COC(=O)C1CC(C2CC2)OC1=O + [H][H] (hydrogen) = COC(=O)C1CC(C(C)C)OC1=O: opening of the three-membered ring with hydrogen | -159 | -126 | 22.0
COC(=O)C1CC(C2CC2)OC1=O + ClCl (chlorine) = COC(=O)C1C(=O)OC(C2CC2)C1Cl + Cl (hydrogen chloride): chlorination of a saturated carbon | -118 | -116 | 20.3
COC(=O)C1CC(C2CC2)OC1=O + C (methane) = CC1CC(C2CC2)OC1=O + COC=O (methyl formate): exchange of groups with methane | 27 | 18 | -3.1
COC(=O)C1CC(C2CC2)OC1=O + O (water) = CO (methanol) + O=C(O)C1CC(C2CC2)OC1=O: hydrolysis of the C(=O)-O bond | 17 | 14 | -2.4
COC(=O)C1CC(C2CC2)OC1=O + ClCl (chlorine) = COC(=O)C1CC(C2CC2Cl)OC1=O + Cl (hydrogen chloride): chlorination of a saturated carbon | -115 | -112 | 19.6
NCc1nc(O)cs1 + ClCl (chlorine) = NCc1nc(O)c(Cl)s1 + Cl (hydrogen chloride): chlorination of the aromatic ring | -98 | -97 | 17.0
NCc1nc(O)cs1 + O[N+](=O)[O-] (nitric acid) = NCc1nc(O)c([N+](=O)[O-])s1 + O (water): nitration of the aromatic ring with nitric acid | -122 | -114 | 20.0
NCc1nc(O)cs1 + C (methane) = CN (methylamine) + Cc1nc(O)cs1: exchange of groups with methane | 16 | 7 | -1.1
NCc1nc(O)cs1 + ClCl (chlorine) = NC(Cl)c1nc(O)cs1 + Cl (hydrogen chloride): chlorination of a saturated carbon | -138 | -133 | 23.4
C#CC1CCCC1C#N + ClCl (chlorine) = C#CC1C(Cl)CCC1C#N + Cl (hydrogen chloride): chlorination of a saturated carbon | -125 | -123 | 21.5
C#CC1CCCC1C#N + O (water) = C#CC1CCCC1C(N)=O: addition of water to the C≡N bond | -82 | -35 | 6.1
C#CC1CCCC1C#N + C (methane) = C#C (acetylene) + CC1CCCC1C#N: exchange of groups with methane | 20 | 18 | -3.2
C#CC1CCCC1C#N + [H][H] (hydrogen) = C=CC1CCCC1C#N: hydrogenation of the C#C bond to C=C | -174 | -139 | 24.3
C#CC1CCCC1C#N + ClCl (chlorine) = C#CC1CCCC1(Cl)C#N + Cl (hydrogen chloride): chlorination of a saturated carbon | -110 | -108 | 18.9
C#CC1CCCC1C#N + C (methane) = C#CC1CCCC1C + C#N (hydrogen cyanide): exchange of groups with methane | 32 | 29 | -5.0
O=C1CCCN1CO + ClCl (chlorine) = O=C1CCC(Cl)N1CO + Cl (hydrogen chloride): chlorination of a saturated carbon | -136 | -134 | 23.4
O=C1CCCN1CO + ClCl (chlorine) = O=C1CC(Cl)CN1CO + Cl (hydrogen chloride): chlorination of a saturated carbon | -121 | -119 | 20.9
O=C1CCCN1CO = O=CN1CCCC1=O + [H][H] (hydrogen): loss of hydrogen from the alcohol | 37 | 2 | -0.3